# Bond dissociation enthalpies (computed, gas phase, 298.15 K, from a machine-learned potential, ±0.6 kcal/mol)

## O=NOc1ccccn1 (2-nitrosooxypyridine)

bond: radicals formed, bond dissociation enthalpy (kcal/mol)
N-O: [N]=O + [O]c1ccccn1, 24.5
C-O: [O]N=O + [c]1ccccn1, 71.7
C-H: O=NOc1ccc[c]n1 + [H] (hydrogen atom), 108.2
C-H: O=NOc1c[c]ccn1 + [H] (hydrogen atom), 112.5
C-H: O=NOc1cc[c]cn1 + [H] (hydrogen atom), 114.5
C-H: O=NOc1[c]cccn1 + [H] (hydrogen atom), 114.7

## CC(=O)Oc1ccncc1Cc1ccccc1

C-O: C[C]=O (acetyl radical) + [O]c1ccncc1Cc1ccccc1, 81.3
C-H: CC(=O)Oc1ccncc1[CH]c1ccccc1 + [H] (hydrogen atom), 85.7
C-C: [CH2]c1cnccc1OC(C)=O + [c]1ccccc1 (phenyl radical), 93.4
C-C: CC(=O)Oc1[c]cncc1 + [CH2]c1ccccc1 (benzyl radical), 94.5
C-C: [CH3] (methyl radical) + O=[C]Oc1ccncc1Cc1ccccc1, 95.2
C-H: [CH2]C(=O)Oc1ccncc1Cc1ccccc1 + [H] (hydrogen atom), 99.4
C-O: CC([O])=O + [c]1ccncc1Cc1ccccc1, 102.3
C-H: CC(=O)Oc1ccn[c]c1Cc1ccccc1 + [H] (hydrogen atom), 107.4
C-H: CC(=O)Oc1c[c]ncc1Cc1ccccc1 + [H] (hydrogen atom), 107.8
C-H: CC(=O)Oc1ccncc1Cc1c[c]ccc1 + [H] (hydrogen atom), 112.5
C-H: CC(=O)Oc1ccncc1Cc1[c]cccc1 + [H] (hydrogen atom), 112.6
C-H: CC(=O)Oc1ccncc1Cc1cc[c]cc1 + [H] (hydrogen atom), 113.0
C-H: CC(=O)Oc1[c]cncc1Cc1ccccc1 + [H] (hydrogen atom), 114.9